## Calculated heats of reaction (gas phase, 298.15 K, from a machine-learned potential, ±0.8 kcal/mol)

reaction: ΔH (kcal/mol); Gibbs energy of reaction (kcal/mol); log10 K
OCC1CCC(Cc2ccccc2)C1 ⇌ O=CC1CCC(Cc2ccccc2)C1 + hydrogen ([H][H]): 16.2; 7.3; -5.4
OCC1CCC(Cc2ccccc2)C1 + methane (C) ⇌ CC1CCC(CO)C1 + toluene (Cc1ccccc1): 3.4; 0.2; -0.1
OCC1CCC(Cc2ccccc2)C1 + methane (C) ⇌ CC1CCC(Cc2ccccc2)C1 + methanol (CO): 5.8; 3.5; -2.5
OCC1CCC(Cc2ccccc2)C1 + nitric acid (O[N+](=O)[O-]) ⇌ O=[N+]([O-])c1ccc(CC2CCC(CO)C2)cc1 + water (O): -31.4; -29.7; 21.8
OCC1CCC(Cc2ccccc2)C1 + chlorine (ClCl) ⇌ OCC1CCC(Cc2cccc(Cl)c2)C1 + hydrogen chloride (Cl): -29.7; -28.7; 21.0
OCC1CCC(Cc2ccccc2)C1 ⇌ C=C1CCC(Cc2ccccc2)C1 + water (O): 6.2; -5.1; 3.7
OCC1CCC(Cc2ccccc2)C1 + chlorine (ClCl) ⇌ OCC1CCC(Cc2ccccc2Cl)C1 + hydrogen chloride (Cl): -30.0; -29.4; 21.6
OCC1CCC(Cc2ccccc2)C1 + chlorine (ClCl) ⇌ OCC1(Cl)CCC(Cc2ccccc2)C1 + hydrogen chloride (Cl): -35.0; -33.5; 24.6
SC1CCC(Cc2ccccc2)C1 + chlorine (ClCl) ⇌ SC1CCC(Cc2ccccc2Cl)C1 + hydrogen chloride (Cl): -30.2; -28.8; 21.1
SC1CCC(Cc2ccccc2)C1 + nitric acid (O[N+](=O)[O-]) ⇌ O=[N+]([O-])c1cccc(CC2CCC(S)C2)c1 + water (O): -30.9; -28.6; 20.9
SC1CCC(Cc2ccccc2)C1 + methane (C) ⇌ CC1CCC(S)C1 + toluene (Cc1ccccc1): 3.3; 0.5; -0.4
SC1CCC(Cc2ccccc2)C1 + chlorine (ClCl) ⇌ SC1CCC(Cc2cccc(Cl)c2)C1 + hydrogen chloride (Cl): -29.6; -28.9; 21.2
SC1CCC(Cc2ccccc2)C1 + chlorine (ClCl) ⇌ SC1CCC(Cc2ccccc2)C1Cl + hydrogen chloride (Cl): -32.5; -31.3; 22.9
SC1CCC(Cc2ccccc2)C1 + nitric acid (O[N+](=O)[O-]) ⇌ O=[N+]([O-])c1ccc(CC2CCC(S)C2)cc1 + water (O): -31.0; -29.1; 21.4
SC1CCC(Cc2ccccc2)C1 + chlorine (ClCl) ⇌ SC1CCC(C(Cl)c2ccccc2)C1 + hydrogen chloride (Cl): -30.5; -29.1; 21.3